Electron affinities of radicals (calculated, isolated molecules, 298.15 K, ±0.03 eV)

radical	anion	electron affinity (eV)
CC(C)(C)c1ccc(C[NH])cc1N	CC(C)(C)c1ccc(C[NH-])cc1N	1.008
CC(C)(C)c1ccc(C[NH])cc1C(C)(C)C	CC(C)(C)c1ccc(C[NH-])cc1C(C)(C)C	1.077
CC(C)(C)c1ccc(CN)cc1[NH]	CC(C)(C)c1ccc(CN)cc1[NH-]	1.848
CC(C)(C)c1ccc(C[O])cc1O	CC(C)(C)c1ccc(C[O-])cc1O	2.257
[CH2]S(=O)(=O)c1ccc(C(C)(C)C)c(S)c1	[CH2-]S(=O)(=O)c1ccc(C(C)(C)C)c(S)c1	2.464
CC(C)(C)c1ccc(CO)cc1[O]	CC(C)(C)c1ccc(CO)cc1[O-]	2.526
[CH2]S(=O)(=O)c1ccc(C(C)(C)C)cc1S	[CH2-]S(=O)(=O)c1ccc(C(C)(C)C)cc1S	2.573
CC(C)(C)c1ccc(S(C)(=O)=O)cc1[S]	CC(C)(C)c1ccc(S(C)(=O)=O)cc1[S-]	2.959
CC(C)(C)c1ccc(S(C)(=O)=O)c([S])c1	CC(C)(C)c1ccc(S(C)(=O)=O)c([S-])c1	3.010
CC(C)c1ccc(C(C)(C)C)cc1C([NH])=O	CC(C)c1ccc(C(C)(C)C)cc1C([NH-])=O	3.060
CC(C)(C)c1ccc(C(=O)O)c([O])c1	CC(C)(C)c1ccc(C(=O)O)c([O-])c1	3.357
CC(C)(C)c1ccc(C([O])=O)c(O)c1	CC(C)(C)c1ccc(C(=O)[O-])c(O)c1	4.239